Computed electron affinities of radicals (isolated molecules, 298.15 K, ±0.02 eV)

radical	anion	electron affinity (eV)
[C]#CCC1CC1Oc1ccccc1	[C-]#CCC1CC1Oc1ccccc1	3.247